# Calculated conformers (isolated molecules, atoms numbered as in the SMILES, hydrogens last, ±0.1 kcal/mol)

## CC(=O)O[C@H](C[N+](=O)[O-])S(C)(=O)=O

conformer,shape,relative energy (kcal/mol)
1,C1-C2-O4-C5 170°; C2-O4-C5-C6 -141°; O4-C5-C6-N7 65°; C5-C6-N7-O8 22°; O4-C5-S10-C11 -62°,0.00
2,C1-C2-O4-C5 -172°; C2-O4-C5-C6 -164°; O4-C5-C6-N7 170°; C5-C6-N7-O8 -16°; O4-C5-S10-C11 -122°,0.44

## COC(=O)[C@H]1COC(=O)[C@H]1[SiH3]

conformer,shape,relative energy (kcal/mol)
1,C1-O2-C3-O4 0°; O2-C3-C5-C6 94°,0.00
2,C1-O2-C3-O4 -2°; O2-C3-C5-C6 156°,0.06
3,C1-O2-C3-O4 -3°; O2-C3-C5-C6 174°,0.71
4,C1-O2-C3-O4 2°; O2-C3-C5-C6 -40°,1.48

## ClC[C@H]1C[C@H]2CCC[C@@H]1C2

conformer,shape,relative energy (kcal/mol)
1,Cl1-C2-C3-C4 178°; C4 on C5 axial; C3 on C9 axial,0.00
2,Cl1-C2-C3-C4 -52°,3.55
3,Cl1-C2-C3-C4 -178°,5.80
4,Cl1-C2-C3-C4 67°,6.56

## ClC[C@H]1C[C@@H]2CCC[C@H]1C2

conformer,shape,relative energy (kcal/mol)
1,Cl1-C2-C3-C4 175°; C4 on C5 axial; C3 on C9 axial,0.00
2,Cl1-C2-C3-C4 -63°; C4 on C5 axial; C3 on C9 axial,1.13
3,Cl1-C2-C3-C4 175°,5.76

## O=C=C(CO)CCCO

conformer,shape,relative energy (kcal/mol)
1,C2-C3-C4-O5 -109°; C3-C4-O5-H12 -171°; C2-C3-C6-C7 56°; C3-C6-C7-C8 56°; C6-C7-C8-O9 55°; hydrogen bond O9-H···O5 1.97 Å,0.00
2,C2-C3-C4-O5 117°; C3-C4-O5-H12 -56°; C2-C3-C6-C7 105°; C3-C6-C7-C8 -61°; C6-C7-C8-O9 -57°,0.82
3,C2-C3-C4-O5 -105°; C3-C4-O5-H12 -74°; C2-C3-C6-C7 106°; C3-C6-C7-C8 111°; C6-C7-C8-O9 -62°; hydrogen bond O5-H···O9 1.90 Å,1.08
4,C2-C3-C4-O5 -116°; C3-C4-O5-H12 57°; C2-C3-C6-C7 -114°; C3-C6-C7-C8 -178°; C6-C7-C8-O9 -63°,1.44
5,C2-C3-C4-O5 105°; C3-C4-O5-H12 174°; C2-C3-C6-C7 -102°; C3-C6-C7-C8 57°; C6-C7-C8-O9 55°,1.66

## NC[SiH2]C1CCC1

conformer,shape,relative energy (kcal/mol)
1,H8-N1-C2-Si3 -60°; N1-C2-Si3-C4 -71°; C2-Si3-C4-C5 53°,0.00
2,H8-N1-C2-Si3 65°; N1-C2-Si3-C4 63°; C2-Si3-C4-C5 64°,0.07
3,H8-N1-C2-Si3 -177°; N1-C2-Si3-C4 -69°; C2-Si3-C4-C5 56°,0.14
4,H8-N1-C2-Si3 -64°; N1-C2-Si3-C4 55°; C2-Si3-C4-C5 167°,0.44
5,H8-N1-C2-Si3 61°; N1-C2-Si3-C4 -177°; C2-Si3-C4-C5 -67°,0.68